# Computed bond strengths (isolated molecules, 298.15 K, ±0.02 eV)

## CC(=O)Nc1csc(C(C)(C)C)n1

bond	radicals formed	bond dissociation enthalpy (eV)
C-H	CC(=O)Nc1[c]sc(C(C)(C)C)n1 + [H]	5.185
C-N	CC([NH])=O + CC(C)(C)c1n[c]cs1	4.967
C-C	CC(=O)Nc1cs[c]n1 + C[C](C)C	4.430
C-H	[CH2]C(C)(C)c1nc(NC(C)=O)cs1 + [H]	4.427
C-H	[CH2]C(=O)Nc1csc(C(C)(C)C)n1 + [H]	4.238
N-H	CC(=O)[N]c1csc(C(C)(C)C)n1 + [H]	4.206
C-C	[CH3] + CC(C)(C)c1nc(N[C]=O)cs1	3.868
C-N	C[C]=O + CC(C)(C)c1nc([NH])cs1	3.577
C-C	C[C](C)c1nc(NC(C)=O)cs1 + [CH3]	3.138

## CC(=O)Nc1csc(C(F)(F)F)n1

bond	radicals formed	bond dissociation enthalpy (eV)
C-H	CC(=O)Nc1[c]sc(C(F)(F)F)n1 + [H]	5.194
C-N	CC([NH])=O + FC(F)(F)c1n[c]cs1	5.008
C-F	CC(=O)Nc1csc([C](F)F)n1 + [F]	5.001
C-C	CC(=O)Nc1cs[c]n1 + F[C](F)F	4.584
N-H	CC(=O)[N]c1csc(C(F)(F)F)n1 + [H]	4.351
C-H	[CH2]C(=O)Nc1csc(C(F)(F)F)n1 + [H]	4.248
C-C	[CH3] + O=[C]Nc1csc(C(F)(F)F)n1	3.911
C-N	C[C]=O + [NH]c1csc(C(F)(F)F)n1	3.685

## CC(=O)Nc1csc(C=O)n1

bond	radicals formed	bond dissociation enthalpy (eV)
C-H	CC(=O)Nc1[c]sc(C=O)n1 + [H]	5.175
C-N	CC([NH])=O + O=Cc1n[c]cs1	5.012
N-H	CC(=O)[N]c1csc(C=O)n1 + [H]	4.344
C-C	CC(=O)Nc1cs[c]n1 + [CH]=O	4.264
C-H	[CH2]C(=O)Nc1csc(C=O)n1 + [H]	4.247
C-H	CC(=O)Nc1csc([C]=O)n1 + [H]	4.013
C-C	[CH3] + O=[C]Nc1csc(C=O)n1	3.902
C-N	C[C]=O + [NH]c1csc(C=O)n1	3.691

## CC(=O)Nc1csc(Cc2ccccc2)n1

bond	radicals formed	bond dissociation enthalpy (eV)
C-H	CC(=O)Nc1[c]sc(Cc2ccccc2)n1 + [H]	5.185
C-N	CC([NH])=O + [c]1csc(Cc2ccccc2)n1	4.979
C-H	CC(=O)Nc1csc(Cc2cc[c]cc2)n1 + [H]	4.898
C-H	CC(=O)Nc1csc(Cc2[c]cccc2)n1 + [H]	4.888
C-H	CC(=O)Nc1csc(Cc2c[c]ccc2)n1 + [H]	4.880
C-H	[CH2]C(=O)Nc1csc(Cc2ccccc2)n1 + [H]	4.239
N-H	CC(=O)[N]c1csc(Cc2ccccc2)n1 + [H]	4.213
C-C	CC(=O)Nc1cs[c]n1 + [CH2]c1ccccc1	4.015
C-C	[CH3] + O=[C]Nc1csc(Cc2ccccc2)n1	3.871
C-C	[CH2]c1nc(NC(C)=O)cs1 + [c]1ccccc1	3.847
C-N	C[C]=O + [NH]c1csc(Cc2ccccc2)n1	3.582
C-H	CC(=O)Nc1csc([CH]c2ccccc2)n1 + [H]	3.425

## CC(=O)Nc1csc(NC(C)=O)n1

bond	radicals formed	bond dissociation enthalpy (eV)
C-H	CC(=O)Nc1[c]sc(NC(C)=O)n1 + [H]	5.194
C-N	CC([NH])=O + CC(=O)Nc1n[c]cs1	4.986
C-N	CC(=O)Nc1cs[c]n1 + CC([NH])=O	4.903
C-H	[CH2]C(=O)Nc1csc(NC(C)=O)n1 + [H]	4.237
C-H	[CH2]C(=O)Nc1nc(NC(C)=O)cs1 + [H]	4.236
N-H	CC(=O)[N]c1csc(NC(C)=O)n1 + [H]	4.168
N-H	CC(=O)[N]c1nc(NC(C)=O)cs1 + [H]	3.970
C-C	CC(=O)Nc1csc(N[C]=O)n1 + [CH3]	3.930
C-C	[CH3] + CC(=O)Nc1nc(N[C]=O)cs1	3.860
C-N	C[C]=O + CC(=O)Nc1nc([NH])cs1	3.551
C-N	CC(=O)Nc1csc([NH])n1 + C[C]=O	3.408

## CC(=O)Nc1csc(O)n1

bond	radicals formed	bond dissociation enthalpy (eV)
C-H	CC(=O)Nc1[c]sc(O)n1 + [H]	5.203
C-N	CC([NH])=O + Oc1n[c]cs1	4.993
C-O	CC(=O)Nc1cs[c]n1 + [OH]	4.925
C-H	[CH2]C(=O)Nc1csc(O)n1 + [H]	4.239
N-H	CC(=O)[N]c1csc(O)n1 + [H]	4.135
C-C	[CH3] + O=[C]Nc1csc(O)n1	3.873
C-N	C[C]=O + [NH]c1csc(O)n1	3.497
O-H	CC(=O)Nc1csc([O])n1 + [H]	3.284